Relaxed molecules, calculated positions (Å). Atoms in no particular order

31
C15H14ClN
C 1.623 -1.332 -1.075
C 3.069 -4.041 1.275
Cl 3.863 -3.498 2.797
H 1.214 0.152 -4.102
H 2.511 -4.933 1.544
H 2.539 -1.617 -2.995
H 3.272 -2.738 -1.037
C 1.060 -0.061 -3.053
C -1.029 1.218 -0.179
C -2.872 2.734 1.330
N -3.756 3.532 2.057
H 0.191 1.306 1.587
C -0.063 0.422 -0.964
H -2.496 1.349 -1.742
C 0.686 -0.584 -0.358
C -3.153 2.376 0.010
C -1.655 2.333 1.885
C 0.132 0.673 -2.328
H -0.422 1.467 -2.809
H -1.410 2.620 2.898
H 1.356 -2.676 1.347
H 3.864 -4.301 0.583
C 2.423 -2.394 -0.455
H -3.680 3.432 3.055
H -4.091 2.681 -0.437
C -0.754 1.586 1.140
H -4.714 3.470 1.756
C 2.196 -2.970 0.731
H 0.533 -0.786 0.693
C -2.245 1.632 -0.728
C 1.808 -1.052 -2.430

Bonds of each atom but hydrogen, with their lengths:
C1: C15 1.397, C23 1.467, C31 1.396
C2: Cl3 1.800, H5 1.086, H22 1.086, C28 1.485
Cl3: C2 1.800
C8: H4 1.081, C18 1.388, C31 1.389
C9: C13 1.477, C26 1.397, C30 1.397
C10: N11 1.395, C16 1.396, C17 1.396
N11: C10 1.395, H24 1.006, H27 1.006
C13: C9 1.477, C15 1.393, C18 1.401
C15: C1 1.397, C13 1.393, H29 1.081
C16: C10 1.396, H25 1.083, C30 1.387
C17: C10 1.396, H20 1.081, C26 1.387
C18: C8 1.388, C13 1.401, H19 1.081
C23: C1 1.467, H7 1.085, C28 1.338
C26: C9 1.397, H12 1.082, C17 1.387
C28: C2 1.485, H21 1.082, C23 1.338
C30: C9 1.397, H14 1.082, C16 1.387
C31: C1 1.396, H6 1.083, C8 1.389

Double bond: C23=C28
Aromatic bonds: C1:C15, C1:C31, C8:C18, C8:C31, C9:C26, C9:C30, C10:C16, C10:C17, C13:C15, C13:C18, C16:C30, C17:C26

C23=C28 E: C1 and C2 on opposite sides

SMILES: Nc1ccc(-c2cccc(/C=C/CCl)c2)cc1

Atoms in the order of the SMILES: N11, C10, C16, C30, C9, C13, C18, C8, C31, C1, C23, C28, C2, Cl3, C15, C26, C17


19
C7H7F3O2
H 1.784 -2.210 -2.137
C -1.711 -0.858 0.307
H 1.388 0.262 -1.850
F -0.193 3.582 0.289
H -0.115 -0.628 -1.761
O 0.053 1.495 -0.191
C -0.084 2.373 0.811
C -0.427 -0.638 0.967
C 0.552 0.177 0.123
H 0.055 -1.594 1.171
H -0.585 -0.149 1.927
C 1.607 -1.719 -1.165
C -2.760 -1.043 -0.257
O 2.040 -2.202 -0.147
H -3.692 -1.204 -0.737
F -1.174 2.151 1.554
F 0.958 2.366 1.650
H 1.482 0.280 0.678
C 0.823 -0.440 -1.232

Bonds of each atom but hydrogen, with their lengths:
C2: C8 1.460, C13 1.205
F4: C7 1.321
O6: C7 1.339, C9 1.444
C7: F4 1.321, O6 1.339, F16 1.338, F17 1.338
C8: C2 1.460, C9 1.528, H10 1.090, H11 1.089
C9: O6 1.444, C8 1.528, H18 1.088, C19 1.513
C12: H1 1.103, O14 1.207, C19 1.502
C13: C2 1.205, H15 1.061
O14: C12 1.207
F16: C7 1.338
F17: C7 1.338
C19: H3 1.093, H5 1.093, C9 1.513, C12 1.502

Double bond: C12=O14
Triple bond: C2#C13

C9 [C@@H]: H18, C19, O6 clockwise seen from C8

SMILES: C#CC[C@@H](CC=O)OC(F)(F)F

Atoms in the order of the SMILES: C13, C2, C8, C9, C19, C12, O14, O6, C7, F16, F4, F17


23
C10H8ClNO3
H -2.726 0.591 0.606
C -0.789 0.812 1.387
O -0.796 1.984 1.594
C -0.412 -1.470 -2.639
H -0.919 -2.214 -0.697
H -0.726 1.758 -3.630
H -0.091 -2.427 -3.022
C 3.236 0.310 3.646
Cl 0.210 -0.495 -5.076
N 1.214 0.598 2.513
C -1.238 1.007 -1.678
H 3.223 1.401 3.779
C -0.772 0.896 -2.981
O 4.123 -0.391 4.073
O 0.188 -0.058 1.832
C 2.085 -0.249 2.906
C -1.300 -0.109 -0.846
H -1.551 1.973 -1.303
C -1.791 0.033 0.575
H -1.942 -0.947 1.020
C -0.880 -1.342 -1.335
C -0.364 -0.346 -3.451
H 2.018 -1.318 2.726

Bonds of each atom but hydrogen, with their lengths:
C2: O3 1.190, O15 1.382, C19 1.507
O3: C2 1.190
C4: H7 1.080, C21 1.391, C22 1.387
C8: H12 1.099, O14 1.209, C16 1.478
Cl9: C22 1.730
N10: O15 1.395, C16 1.277
C11: C13 1.388, C17 1.393, H18 1.082
C13: H6 1.080, C11 1.388, C22 1.389
O14: C8 1.209
O15: C2 1.382, N10 1.395
C16: C8 1.478, N10 1.277, H23 1.086
C17: C11 1.393, C19 1.510, C21 1.391
C19: H1 1.089, C2 1.507, C17 1.510, H20 1.087
C21: C4 1.391, H5 1.081, C17 1.391
C22: C4 1.387, Cl9 1.730, C13 1.389

Double bonds: C2=O3, C8=O14, N10=C16
Aromatic bonds: C4:C21, C4:C22, C11:C13, C11:C17, C13:C22, C17:C21

C16=N10 E: C8 and O15 on opposite sides

SMILES: O=C/C=N/OC(=O)Cc1ccc(Cl)cc1

Atoms in the order of the SMILES: O14, C8, C16, N10, O15, C2, O3, C19, C17, C21, C4, C22, Cl9, C13, C11


24
C9H13NO
H -1.655 -0.953 2.170
H -1.565 -2.074 -2.065
C -0.781 -1.500 1.813
H 1.219 -1.778 2.654
H 0.643 3.244 -2.174
H 0.236 -0.635 3.551
C 1.439 2.501 -2.193
C -2.174 -1.322 -1.580
H -2.450 -0.052 0.064
C 0.469 -0.989 2.547
C 0.975 0.104 1.645
O 2.247 2.165 0.039
H 2.383 3.008 -2.366
H -0.066 -1.968 -0.198
H -0.972 -2.561 1.958
H -3.088 -1.026 -2.074
N 0.623 0.767 -0.717
C -1.817 -0.800 -0.405
H 0.011 0.568 -1.490
C 1.501 1.810 -0.851
H 1.736 0.818 1.912
C 0.407 0.015 0.436
H 1.240 1.804 -3.006
C -0.562 -1.147 0.331

Bonds of each atom but hydrogen, with their lengths:
C3: H1 1.091, C10 1.537, H15 1.088, C24 1.539
C7: H5 1.089, H13 1.085, C20 1.511, H23 1.089
C8: H2 1.082, H16 1.080, C18 1.334
C10: C3 1.537, H4 1.094, H6 1.090, C11 1.505
C11: C10 1.505, H21 1.077, C22 1.339
O12: C20 1.214
N17: H19 1.006, C20 1.370, C22 1.393
C18: C8 1.334, H9 1.086, C24 1.496
C20: C7 1.511, O12 1.214, N17 1.370
C22: C11 1.339, N17 1.393, C24 1.517
C24: C3 1.539, H14 1.095, C18 1.496, C22 1.517

Double bonds: C8=C18, C11=C22, O12=C20

SMILES: C=C[C@@H]1CCC=C1NC(C)=O

Atoms in the order of the SMILES: C8, C18, C24, C3, C10, C11, C22, N17, C20, C7, O12


24
C10H11OPS
H -2.948 -1.903 -1.702
C -0.804 0.557 -3.586
C -1.627 1.274 0.224
P -2.163 0.291 -2.377
H -1.193 0.391 -4.591
C 1.394 0.063 2.021
H -2.752 -1.795 -3.453
H 2.751 -1.365 1.094
H 4.107 -1.087 3.460
C -0.741 1.224 1.330
H 2.610 0.699 4.887
H -1.330 -2.031 -2.419
C -2.299 -1.538 -2.496
C 2.480 0.280 3.908
C 2.486 -0.746 1.933
S 0.199 -0.382 -0.426
H 0.038 -0.116 -3.416
H -0.858 1.791 2.240
C 3.193 -0.601 3.167
H -0.456 1.586 -3.520
H -2.514 1.889 0.186
C -1.260 0.459 -0.817
O 1.379 0.699 3.227
C 0.306 0.363 1.122

Bonds of each atom but hydrogen, with their lengths:
C2: P4 1.838, H5 1.090, H17 1.091, H20 1.088
C3: C10 1.418, H21 1.080, C22 1.372
P4: C2 1.838, C13 1.838, C22 1.810
C6: C15 1.362, O23 1.364, C24 1.443
C10: C3 1.418, H18 1.079, C24 1.371
C13: H1 1.089, P4 1.838, H7 1.090, H12 1.090
C14: H11 1.073, C19 1.354, O23 1.361
C15: C6 1.362, H8 1.076, C19 1.430
S16: C22 1.729, C24 1.721
C19: H9 1.076, C14 1.354, C15 1.430
C22: C3 1.372, P4 1.810, S16 1.729
O23: C6 1.364, C14 1.361
C24: C6 1.443, C10 1.371, S16 1.721

Aromatic bonds: C3:C10, C3:C22, C6:C15, C6:O23, C10:C24, C14:C19, C14:O23, C15:C19, S16:C22, S16:C24

SMILES: CP(C)c1ccc(-c2ccco2)s1

Atoms in the order of the SMILES: C2, P4, C13, C22, C3, C10, C24, C6, C15, C19, C14, O23, S16


28
C12H13NO2
O -1.693 0.661 1.050
H 2.858 -5.151 -2.321
H -0.220 1.323 -0.250
H 1.943 -1.154 -3.417
O 3.590 -3.036 -3.485
H 1.888 -4.136 -1.217
H 0.903 -2.384 -4.158
C -0.780 0.451 0.071
C -1.519 1.764 1.857
H -3.459 3.889 3.619
C -1.314 3.956 3.541
H 0.806 3.751 3.284
C 2.072 -4.405 -2.256
C -0.170 3.363 3.026
C -0.262 2.257 2.186
N 0.460 -2.054 -2.164
H -3.633 1.926 2.102
C -2.673 2.341 2.373
C 0.299 -0.925 -1.594
C -2.565 3.436 3.217
H 0.861 -0.038 -1.912
H -1.234 4.812 4.196
H -1.198 -1.603 -0.158
C 2.481 -3.179 -3.021
C -0.630 -0.749 -0.498
C 1.427 -2.102 -3.238
H 0.631 1.776 1.813
H 1.131 -4.794 -2.643

Bonds of each atom but hydrogen, with their lengths:
O1: C8 1.355, C9 1.378
O5: C24 1.211
C8: O1 1.355, H3 1.085, C25 1.337
C9: O1 1.378, C15 1.390, C18 1.390
C11: C14 1.388, C20 1.393, H22 1.081
C13: H2 1.086, H6 1.089, C24 1.502, H28 1.089
C14: C11 1.388, H12 1.082, C15 1.392
C15: C9 1.390, C14 1.392, H27 1.081
N16: C19 1.275, C26 1.446
C18: C9 1.390, H17 1.080, C20 1.387
C19: N16 1.275, H21 1.097, C25 1.447
C20: H10 1.080, C11 1.393, C18 1.387
C24: O5 1.211, C13 1.502, C26 1.522
C25: C8 1.337, C19 1.447, H23 1.081
C26: H4 1.094, H7 1.096, N16 1.446, C24 1.522

Double bonds: O5=C24, C8=C25, N16=C19
Aromatic bonds: C9:C15, C9:C18, C11:C14, C11:C20, C14:C15, C18:C20

N16=C19 E: C26 and C25 on opposite sides
C25=C8 E: C19 and O1 on opposite sides

SMILES: CC(=O)C/N=C/C=C/Oc1ccccc1

Atoms in the order of the SMILES: C13, C24, O5, C26, N16, C19, C25, C8, O1, C9, C15, C14, C11, C20, C18